Calculated isomers (isolated molecules, 298.15 K)

C8H11Cl (±0.8 kJ/mol)

isomer: enthalpy above the lowest of these (kJ/mol)
- C/C=C/C=C\C=C/CCl: 13
- C/C=C/C=C\C=C\CCl: 6
- C/C=C/C=C/C=C\CCl: 6
- C/C=C/C=C/C=C/CCl: 0

C7H5F6N3O (±3 kJ/mol)

- NCc1cc(OC(F)(F)F)c(C(F)(F)F)nn1: 117
- FC(F)(F)NCc1ncncc1OC(F)(F)F: 0

C7H8O3 (±0.8 kJ/mol)

- C#CCO/C=C\C(=O)OC: 19
- C#CCO/C=C/C(=O)OC: 0